Vibrations of NS(=O)(=O)c1ccc(Br)cc1, C6H6BrNO2S, calculated (gas phase, harmonic):

Harmonic vibrations (cm^-1): 26, 64, 138, 174, 183, 216, 269, 343, 388, 409, 428, 455, 472, 538, 571, 630, 634, 717, 750, 842, 846, 895, 976, 992, 1032, 1090, 1093, 1121, 1123, 1196, 1202, 1306, 1324, 1414, 1421, 1513, 1589, 1618, 1626, 3207, 3208, 3220, 3221, 3542, 3659
Zero-point energy: 3.204 eV
Entropy at 298.15 K (vibrations below 60 cm^-1 counted as 60): 431.8 J/(mol K)
Rotational constants (GHz): 2.638, 0.267, 0.255